Bond dissociation enthalpies, computed (gas phase, 298.15 K, machine-learned potential, ±2 kJ/mol)

**COC(=O)c1cc(F)cc(C(N)=O)n1**

bond: radicals formed; bond dissociation enthalpy (kJ/mol)
C-O: [CH3] + NC(=O)c1cc(F)cc(C([O])=O)n1; 372
C-O: C[O] + NC(=O)c1cc(F)cc([C]=O)n1; 425
C-C: CO[C]=O + NC(=O)c1cc(F)c[c]n1; 424
C-F: COC(=O)c1c[c]cc(C(N)=O)n1 + [F]; 528
C-C: COC(=O)c1cc(F)c[c]n1 + N[C]=O; 421
C-N: COC(=O)c1cc(F)cc([C]=O)n1 + [NH2]; 445
C-H: [CH2]OC(=O)c1cc(F)cc(C(N)=O)n1 + [H]; 416
C-H: COC(=O)c1[c]c(F)cc(C(N)=O)n1 + [H]; 492
C-H: COC(=O)c1cc(F)[c]c(C(N)=O)n1 + [H]; 496
N-H: COC(=O)c1cc(F)cc(C([NH])=O)n1 + [H]; 489

**COC(C)(C)CC(C)(C)C**

C-O: [CH3] + CC(C)(C)CC(C)(C)[O]; 338
C-O: C[O] + C[C](C)CC(C)(C)C; 338
C-C: CO[C](C)CC(C)(C)C + [CH3]; 342
C-C: CO[C](C)C + [CH2]C(C)(C)C; 336
C-C: [CH2]C(C)(C)OC + C[C](C)C; 343
C-C: COC(C)(C)C[C](C)C + [CH3]; 346
C-H: [CH2]OC(C)(C)CC(C)(C)C + [H]; 397
C-H: [CH2]C(C)(CC(C)(C)C)OC + [H]; 424
C-H: COC(C)(C)[CH]C(C)(C)C + [H]; 406
C-H: [CH2]C(C)(C)CC(C)(C)OC + [H]; 427

**COc1cnccc1C(N)=O**

C-O: [CH3] + NC(=O)c1ccncc1[O]; 262
C-O: C[O] + NC(=O)c1[c]cncc1; 422
C-C: COc1[c]ccnc1 + N[C]=O; 419
C-N: COc1cnccc1[C]=O + [NH2]; 425
C-H: [CH2]Oc1cnccc1C(N)=O + [H]; 413
C-H: COc1[c]nccc1C(N)=O + [H]; 439
C-H: COc1cn[c]cc1C(N)=O + [H]; 456
C-H: COc1cnc[c]c1C(N)=O + [H]; 483
N-H: COc1cnccc1C([NH])=O + [H]; 481

**CC(=O)NC1CN1[N+](=O)[O-]**

C-C: [CH3] + O=[C]NC1CN1[N+](=O)[O-]; 374
C-N: C[C]=O + [NH]C1CN1[N+](=O)[O-]; 388
C-N: CC([NH])=O + O=[N+]([O-])N1[CH]C1; 431
C-H: [CH2]C(=O)NC1CN1[N+](=O)[O-] + [H]; 412
N-H: CC(=O)[N]C1CN1[N+](=O)[O-] + [H]; 437
C-H: CC(=O)N[C]1CN1[N+](=O)[O-] + [H]; 424
C-H: CC(=O)NC1[CH]N1[N+](=O)[O-] + [H]; 447
N-N: CC(=O)NC1C[N]1 + O=[N+][O-]; 177

**c1ccc(N2CCCO2)cc1**

C-N: [c]1ccccc1 + C1C[N]OC1; 333
C-H: [c]1ccc(N2CCCO2)cc1 + [H]; 475
C-H: [c]1cccc(N2CCCO2)c1 + [H]; 470
C-H: [c]1ccccc1N1CCCO1 + [H]; 468
C-H: [CH]1CCON1c1ccccc1 + [H]; 389
C-H: [CH]1CON(c2ccccc2)C1 + [H]; 416
C-H: [CH]1CCN(c2ccccc2)O1 + [H]; 396

**O=C1OC(Cl)CC1[N+](=O)[O-]**

C-Cl: O=C1O[CH]CC1[N+](=O)[O-] + [Cl]; 347
C-H: O=C1O[C](Cl)CC1[N+](=O)[O-] + [H]; 413
C-H: O=C1OC(Cl)[CH]C1[N+](=O)[O-] + [H]; 422
C-H: O=C1OC(Cl)C[C]1[N+](=O)[O-] + [H]; 408
C-N: O=C1[CH]CC(Cl)O1 + O=[N+][O-]; 208

**N#Cc1c[nH]c2cc(CN)ccc12**

C-C: [C]#N + NCc1ccc2[c]c[nH]c2c1; 600
C-C: N#Cc1c[nH]c2c[c]ccc12 + [CH2]N; 402
C-N: [CH2]c1ccc2c(C#N)c[nH]c2c1 + [NH2]; 306
C-H: N#Cc1[c][nH]c2cc(CN)ccc12 + [H]; 504
N-H: N#CC1=C[N]c2cc(CN)ccc21 + [H]; 387
C-H: N#Cc1c[nH]c2[c]c(CN)ccc12 + [H]; 478
C-H: N#Cc1c[nH]c2cc([CH]N)ccc12 + [H]; 335
N-H: N#Cc1c[nH]c2cc(C[NH])ccc12 + [H]; 417
C-H: N#Cc1c[nH]c2cc(CN)[c]cc12 + [H]; 473
C-H: N#Cc1c[nH]c2cc(CN)c[c]c12 + [H]; 478

**FC(F)C1NC1Cl**

C-F: [F] + F[CH]C1NC1Cl; 492
C-C: F[CH]F + ClC1[CH]N1; 419
C-Cl: FC(F)C1[CH]N1 + [Cl]; 369
C-H: F[C](F)C1NC1Cl + [H]; 423
C-H: FC(F)[C]1NC1Cl + [H]; 443
N-H: FC(F)C1[N]C1Cl + [H]; 412
C-H: FC(F)C1N[C]1Cl + [H]; 430